Proton affinities (calculated, gas phase, 298.15 K, from a machine-learned potential, ±2 kJ/mol):

C#CCNC(=O)OCOC:

ion formed: atom; proton affinity (kJ/mol)
C#CCNC(=[OH+])OCOC: O; 882

CC(=O)C(=O)Cc1ccc(C)cc1:

CC(=O)C(=[OH+])Cc1ccc(C)cc1: O; 827
CC(=[OH+])C(=O)Cc1ccc(C)cc1: O; 821

[N-]=[N+]=NC(=O)C=CCO:

[N-]=[N+]=NC(=[OH+])C=CCO: O; 845

O=C1CC(Cl)CN1CO:

OCN1CC(Cl)CC1=[OH+]: O; 883